## Interaction energies, computed (gas phase, molecules kept rigid in the shapes that they have in contact, zero with the same shapes far apart, ±0.4 kJ/mol)

### C=C[C@@H](C)Cl and hydrogen cyanide, C#N, Cl···C

distance (Å),energy (kJ/mol)
3.07,-10
3.27,-16
3.47,-18
3.67,-17
3.87,-15
4.17,-12
4.47,-10
4.97,-6
5.47,-4
6.47,-2
7.47,-1
9.47,0

### C#C/C=N/O and methyl formate, COC=O, H···O

distance (Å),energy (kJ/mol)
1.43,-10
1.63,-32
1.83,-36
2.03,-34
2.23,-29
2.53,-22
2.83,-16
3.33,-9
3.83,-6
4.83,-2
5.83,-1
7.83,0

### NCNC(=O)O and acetone, CC(C)=O, N···O

distance (Å),energy (kJ/mol)
2.50,-17
2.70,-33
2.90,-36
3.10,-34
3.30,-30
3.60,-24
3.90,-18
4.40,-11
4.90,-7
5.90,-3
6.90,-2
8.90,-1

### bromide, [Br-] and chloromethane, CCl, Br···C

distance (Å),energy (kJ/mol)
2.91,-32
3.11,-40
3.31,-42
3.51,-41
3.71,-38
4.01,-33
4.31,-29
4.81,-23
5.31,-18
6.31,-12
7.31,-9
9.31,-6

### phenol, Oc1ccccc1 and hydrogen, [H][H], C···H

distance (Å),energy (kJ/mol)
2.65,-2
2.85,-4
3.05,-4
3.25,-4
3.45,-4
3.75,-3
4.05,-2
4.55,-1
5.05,-1
6.05,0
7.05,0
9.05,0

### tetramethylammonium, C[N+](C)(C)C and hydroxylamine, NO, C···O

distance (Å),energy (kJ/mol)
2.96,-26
3.16,-33
3.36,-35
3.56,-34
3.76,-31
4.06,-27
4.36,-23
4.86,-17
5.36,-13
6.36,-8
7.36,-6
9.36,-3